Calculated geometry (gas phase, Å, at the energy minimum)

31
C10H17F2NS
H 1.5641 -0.4736 2.0903
C 0.5357 -0.3769 0.1959
H -2.2605 0.1911 0.6129
H 0.0793 1.3810 -0.9367
C -1.6701 1.0229 0.2280
F -0.9834 -1.7488 1.4423
H 1.3706 -2.2127 -1.9585
C -0.0265 -1.7666 0.4657
H 2.5440 -1.0677 -2.6151
H -2.0405 2.7363 -1.1000
C -3.8097 1.6262 -0.9073
H 2.1574 0.5081 -0.8372
H -0.8447 -0.0361 -1.4229
H 0.7508 -2.4632 0.7703
H 0.3683 1.3359 3.2773
C 0.9863 0.2629 1.5257
H 0.8327 -0.6649 -2.6128
C -0.0980 0.8169 2.4404
H 1.6618 1.0854 1.2735
H -0.7253 0.0277 2.8446
C 1.8183 -0.5233 -0.6766
C -0.4641 0.5095 -0.5593
H -4.3138 0.7772 -0.4650
H 3.5425 -1.6147 -0.6058
N 2.8236 -1.3159 0.0391
H -4.3852 2.2635 -1.5625
C -2.5273 1.8761 -0.6512
H 3.2831 -0.7696 0.7546
F -0.6441 -2.2755 -0.6384
S -1.1434 2.0460 1.6343
C 1.6180 -1.1571 -2.0458

Structure: C=C[C@H]1C[C@@](C(F)F)([C@H](C)N)CCS1

31
C10H17F2NS
H -4.6024 2.1834 1.0781
H 1.3589 -3.0045 1.8136
C 0.7276 -2.3575 1.2050
H -0.0448 -0.2978 -3.3878
H 3.4048 -1.6346 1.2138
C -0.0635 0.2240 -2.4314
H -0.6732 0.5794 1.5435
H 0.3267 1.2253 -2.5904
H -3.4740 0.1187 0.4445
F 1.0581 2.2403 -0.6772
C -2.9941 1.0793 0.2854
H 1.5658 -0.5419 1.9328
H -3.1597 3.1701 0.4745
C 1.5388 1.2555 0.1383
H -1.1851 -0.8127 0.5967
F 1.4699 1.7590 1.4052
H 0.5209 -2.8806 0.2707
C -3.6190 2.2032 0.6316
C 1.4665 -1.0426 0.9681
H 2.8323 -1.9464 -0.2672
S -1.8105 0.3312 -1.9883
H -0.2113 -2.2214 1.7369
C -0.7065 0.1646 0.5328
C 0.7696 -0.5504 -1.4168
H 1.8076 -0.5581 -1.7597
H 2.5859 1.0991 -0.1039
C 0.7307 -0.0360 0.0314
H 0.4166 -1.5834 -1.4172
C -1.6277 1.0377 -0.3212
N 2.8330 -1.2536 0.4719
H -1.2417 2.0509 -0.4137

Structure: C=C[C@H]1C[C@@](C(F)F)([C@@H](C)N)CCS1

47
C18H26OS2
H -3.0470 -1.5285 -1.6401
C 1.3733 1.4133 2.2688
H 4.7051 0.3778 4.6382
O 3.3021 -1.1502 4.5929
H -2.6059 -0.6166 2.4968
C 2.2726 0.3401 2.1845
C 0.0796 1.2934 1.7671
H 1.7372 -1.4286 -2.4196
C 3.7009 0.1687 4.2590
C -2.7895 0.1286 1.7241
C -3.1963 -0.6737 -2.3046
C 3.6586 0.4311 2.7554
H 2.4487 -0.4799 -3.8378
H -0.9795 -1.6678 -4.7493
C 0.5399 -0.9487 1.0738
H 4.3050 -0.2934 2.2542
H -2.7340 1.1139 2.1898
H 0.8015 3.6016 2.8086
H -1.5816 -2.6215 -3.3978
C 1.6111 -0.6707 -3.1824
S -3.6055 0.7922 -1.3347
C -1.9848 -0.5041 -3.2139
H -4.0884 -0.8792 -2.8969
H -0.5983 2.1346 1.8451
S 1.9297 2.9170 3.0170
C -2.0015 1.0309 -0.5145
C -0.3527 0.1155 1.1609
H 0.2252 -1.8741 0.6084
H -1.0962 1.9348 -2.2300
H -1.8440 -0.9995 0.1762
C 0.4680 0.0031 -3.2975
H 3.9544 -1.7586 4.2415
H -2.0947 2.0183 -0.0535
H -2.7090 -1.9980 -4.6048
C -1.8022 -1.7695 -4.0443
H -3.7957 -0.0068 1.3333
H 4.0859 1.4188 2.5627
C 1.8275 -0.8324 1.5824
H 0.3741 0.7641 -4.0682
H -0.5151 -1.0198 -1.7361
H -2.1835 0.3410 -3.8818
C -0.7217 -0.1750 -2.4035
H 2.5089 -1.6701 1.5107
H 3.0044 0.8270 4.7749
C -1.7551 0.0005 0.6075
C -0.8899 1.0961 -1.5605
H 0.0584 1.3042 -1.0616

Structure: C=C[C@H]1C[C@H]([C@H](C)c2ccc(CCO)c(S)c2)SC[C@@H]1C

47
C18H26OS2
H -0.1279 -3.4982 0.4562
S 1.0094 0.0798 2.2850
C 1.3653 -1.5769 2.9120
S -1.2263 0.9892 -4.2974
C -1.9095 -4.3560 2.0914
H -1.9246 2.9860 1.5213
C -1.3821 2.1539 1.9679
H 1.2798 4.1961 -5.4497
C 0.6318 2.1517 -0.3069
C 0.6967 2.1475 -2.7417
C -0.5619 1.4297 -0.3092
H 1.1379 -4.3005 3.2626
H -2.2691 0.7043 0.6848
C -1.2557 1.0077 0.9677
H 2.3868 -1.5245 3.2896
H -0.2887 3.7757 -4.7551
H 1.6452 -4.7815 1.6479
H -1.8062 -4.9674 1.2037
H 0.7163 -1.7946 3.7627
H -1.6069 -1.5608 0.2130
H -2.6333 -4.6705 2.8293
H 2.7758 -3.9374 2.7101
C -0.1657 -2.7613 1.2642
C -1.1187 1.0837 -1.5380
H -2.0489 0.5283 -1.5550
H 2.4263 2.7344 -3.8373
C -1.1714 -3.2598 2.2624
H -1.2885 -0.5030 2.4607
H 0.5264 4.7404 -2.8022
C 1.7325 -3.9974 2.4006
H -1.9211 1.8243 2.8563
C 1.2559 -2.6607 1.8465
H -1.3102 -2.6817 3.1701
C 1.3605 2.5902 -4.0154
H 0.0689 -1.1794 -0.1814
C -0.5084 1.4335 -2.7424
C 1.2434 2.4952 -1.5056
H 2.1754 3.0460 -1.4918
C 0.7742 3.9026 -4.5319
C -0.6072 -1.4293 0.6394
H 1.0955 2.4398 0.6252
C -0.6468 -0.2554 1.6101
H -2.2560 0.3102 -3.7836
O 0.9728 4.9696 -3.6214
H 1.2549 1.8253 -4.7889
H 1.9121 -2.3662 1.0222
H -0.4087 2.5174 2.2920

Structure: C=C[C@H]1C[C@H]([C@@H](C)c2ccc(CCO)c(S)c2)SC[C@H]1C